# Torsional energies (calculated, isolated molecules, the rest relaxed at each angle, atoms numbered as in the SMILES, hydrogens last, machine-learned potential, ±0.004 eV)

## C=C(C)/C=C/C[SiH3]

{"c4_c5_c6_si7_angle_degrees": -165, "energy_ev": 0.118}
{"c4_c5_c6_si7_angle_degrees": -150, "energy_ev": 0.076}
{"c4_c5_c6_si7_angle_degrees": -135, "energy_ev": 0.035}
{"c4_c5_c6_si7_angle_degrees": -120, "energy_ev": 0.008}
{"c4_c5_c6_si7_angle_degrees": -105, "energy_ev": 0.000}
{"c4_c5_c6_si7_angle_degrees": -90, "energy_ev": 0.009}
{"c4_c5_c6_si7_angle_degrees": -75, "energy_ev": 0.032}
{"c4_c5_c6_si7_angle_degrees": -60, "energy_ev": 0.060}
{"c4_c5_c6_si7_angle_degrees": -45, "energy_ev": 0.079}
{"c4_c5_c6_si7_angle_degrees": -30, "energy_ev": 0.079}
{"c4_c5_c6_si7_angle_degrees": -15, "energy_ev": 0.071}
{"c4_c5_c6_si7_angle_degrees": 0, "energy_ev": 0.067}
{"c4_c5_c6_si7_angle_degrees": 15, "energy_ev": 0.071}
{"c4_c5_c6_si7_angle_degrees": 30, "energy_ev": 0.079}
{"c4_c5_c6_si7_angle_degrees": 45, "energy_ev": 0.079}
{"c4_c5_c6_si7_angle_degrees": 60, "energy_ev": 0.060}
{"c4_c5_c6_si7_angle_degrees": 75, "energy_ev": 0.032}
{"c4_c5_c6_si7_angle_degrees": 90, "energy_ev": 0.009}
{"c4_c5_c6_si7_angle_degrees": 105, "energy_ev": 0.000}
{"c4_c5_c6_si7_angle_degrees": 120, "energy_ev": 0.008}
{"c4_c5_c6_si7_angle_degrees": 135, "energy_ev": 0.035}
{"c4_c5_c6_si7_angle_degrees": 150, "energy_ev": 0.076}
{"c4_c5_c6_si7_angle_degrees": 165, "energy_ev": 0.118}
{"c4_c5_c6_si7_angle_degrees": 180, "energy_ev": 0.138}

## C#CCS

{"c2_c3_s4_h8_angle_degrees": -165, "energy_ev": 0.038}
{"c2_c3_s4_h8_angle_degrees": -150, "energy_ev": 0.055}
{"c2_c3_s4_h8_angle_degrees": -135, "energy_ev": 0.071}
{"c2_c3_s4_h8_angle_degrees": -120, "energy_ev": 0.074}
{"c2_c3_s4_h8_angle_degrees": -105, "energy_ev": 0.060}
{"c2_c3_s4_h8_angle_degrees": -90, "energy_ev": 0.034}
{"c2_c3_s4_h8_angle_degrees": -75, "energy_ev": 0.011}
{"c2_c3_s4_h8_angle_degrees": -60, "energy_ev": 0.000}
{"c2_c3_s4_h8_angle_degrees": -45, "energy_ev": 0.006}
{"c2_c3_s4_h8_angle_degrees": -30, "energy_ev": 0.024}
{"c2_c3_s4_h8_angle_degrees": -15, "energy_ev": 0.042}
{"c2_c3_s4_h8_angle_degrees": 0, "energy_ev": 0.051}
{"c2_c3_s4_h8_angle_degrees": 15, "energy_ev": 0.042}
{"c2_c3_s4_h8_angle_degrees": 30, "energy_ev": 0.024}
{"c2_c3_s4_h8_angle_degrees": 45, "energy_ev": 0.006}
{"c2_c3_s4_h8_angle_degrees": 60, "energy_ev": 0.000}
{"c2_c3_s4_h8_angle_degrees": 75, "energy_ev": 0.011}
{"c2_c3_s4_h8_angle_degrees": 90, "energy_ev": 0.034}
{"c2_c3_s4_h8_angle_degrees": 105, "energy_ev": 0.060}
{"c2_c3_s4_h8_angle_degrees": 120, "energy_ev": 0.074}
{"c2_c3_s4_h8_angle_degrees": 135, "energy_ev": 0.071}
{"c2_c3_s4_h8_angle_degrees": 150, "energy_ev": 0.055}
{"c2_c3_s4_h8_angle_degrees": 165, "energy_ev": 0.038}
{"c2_c3_s4_h8_angle_degrees": 180, "energy_ev": 0.030}